Bond lengths and angles, computed (isolated molecules, atoms numbered as in the SMILES, hydrogens last)

COC(=O)[C@]1(C#Cn2nnc(N)n2)CSC[C@H]1C(=O)O

bond: length (Å)
- C1-O2: 1.435
- O2-C3: 1.327
- C3=O4: 1.204
- C3-C5: 1.528
- C5-C6: 1.461
- C6#C7: 1.201
- C7-N8: 1.352
- N8:N9: 1.332
- N9:N10: 1.301
- N10:C11: 1.361
- C11-N12: 1.368
- C11:N13: 1.321
- C5-C14: 1.541
- C14-S15: 1.822
- S15-C16: 1.822
- C16-C17: 1.524
- C17-C18: 1.508
- C18=O19: 1.202
- C18-O20: 1.344
- C17-C5: 1.539
- N13:N8: 1.346
- C1-H21: 1.086
- C1-H22: 1.083
- C1-H23: 1.086
- N12-H24: 1.005
- N12-H25: 1.005
- C14-H26: 1.088
- C14-H27: 1.087
- C16-H28: 1.088
- C16-H29: 1.086
- C17-H30: 1.093
- O20-H31: 0.966

angle: value (degrees)
- C1-O2-C3: 114.3
- O2-C3-O4: 125.0
- O2-C3-C5: 112.7
- O4-C3-C5: 122.2
- C3-C5-C6: 113.4
- C3-C5-C14: 108.9
- C3-C5-C17: 109.8
- C6-C5-C14: 110.7
- C6-C5-C17: 110.1
- C14-C5-C17: 103.4
- C5-C6-C7: 175.5
- C6-C7-N8: 178.9
- C7-N8-N9: 122.5
- C7-N8-N13: 123.6

CCCC(=O)N(C)CSC

bond: length (Å)
- C1-C2: 1.521
- C2-C3: 1.519
- C3-C4: 1.518
- C4=O5: 1.222
- C4-N6: 1.367
- N6-C7: 1.448
- N6-C8: 1.443
- C8-S9: 1.810
- S9-C10: 1.801
- C1-H11: 1.089
- C1-H12: 1.091
- C1-H13: 1.091
- C2-H14: 1.090
- C2-H15: 1.089
- C3-H16: 1.094
- C3-H17: 1.093
- C7-H18: 1.092
- C7-H19: 1.090
- C7-H20: 1.083
- C8-H21: 1.085
- C8-H22: 1.090
- C10-H23: 1.087
- C10-H24: 1.087
- C10-H25: 1.087

angle: value (degrees)
- C1-C2-C3: 111.5
- C2-C3-C4: 112.2
- C3-C4-O5: 121.4
- C3-C4-N6: 117.1
- O5-C4-N6: 121.6
- C4-N6-C7: 125.1
- C4-N6-C8: 118.7
- C7-N6-C8: 116.1
- N6-C8-S9: 114.2
- C8-S9-C10: 98.8

CN1C[C@H](CN)[C@H]2O[C@@H](Oc3nc[nH]c3N(C(N)=O)C(N)=O)C[C@@H]21

bond: length (Å)
- C1-N2: 1.449
- N2-C3: 1.492
- C3-C4: 1.562
- C4-C5: 1.513
- C5-N6: 1.465
- C4-C7: 1.515
- C7-O8: 1.425
- O8-C9: 1.437
- C9-O10: 1.415
- O10-C11: 1.357
- C11:N12: 1.363
- N12:C13: 1.316
- C13:N14: 1.351
- N14:C15: 1.379
- C15-N16: 1.402
- N16-C17: 1.430
- C17-N18: 1.345
- C17=O19: 1.213
- N16-C20: 1.414
- C20-N21: 1.351
- C20=O22: 1.223
- C9-C23: 1.537
- C23-C24: 1.515
- C24-N2: 1.445
- C24-C7: 1.500
- C15:C11: 1.368
- C1-H25: 1.100
- C1-H26: 1.089
- C1-H27: 1.089
- C3-H28: 1.096
- C3-H29: 1.091
- C4-H30: 1.091
- C5-H31: 1.097
- C5-H32: 1.091
- N6-H33: 1.014
- N6-H34: 1.011
- C7-H35: 1.097
- C9-H36: 1.087
- C13-H37: 1.075
- N14-H38: 1.004
- N18-H39: 1.002
- N18-H40: 1.010
- N21-H41: 1.008
- N21-H42: 1.011
- C23-H43: 1.086
- C23-H44: 1.090
- C24-H45: 1.103

angle: value (degrees)
- C1-N2-C3: 112.4
- C1-N2-C24: 114.4
- C3-N2-C24: 102.5
- N2-C3-C4: 107.5
- C3-C4-C5: 113.8
- C3-C4-C7: 98.8
- C5-C4-C7: 115.9
- C4-C5-N6: 109.6
- C4-C7-O8: 123.9
- C4-C7-C24: 101.5
- O8-C7-C24: 105.4
- C7-O8-C9: 106.5
- O8-C9-O10: 108.8
- O8-C9-C23: 107.5

CN1C[C@H](CN)[C@@H]2O[C@H](Oc3nc[nH]c3N(C(N)=O)C(N)=O)C[C@@H]21

bond: length (Å)
- C1-N2: 1.455
- N2-C3: 1.472
- C3-C4: 1.528
- C4-C5: 1.515
- C5-N6: 1.464
- C4-C7: 1.523
- C7-O8: 1.440
- O8-C9: 1.386
- C9-O10: 1.448
- O10-C11: 1.350
- C11:N12: 1.366
- N12:C13: 1.316
- C13:N14: 1.353
- N14:C15: 1.377
- C15-N16: 1.403
- N16-C17: 1.403
- C17-N18: 1.359
- C17=O19: 1.220
- N16-C20: 1.430
- C20-N21: 1.343
- C20=O22: 1.215
- C9-C23: 1.517
- C23-C24: 1.527
- C24-N2: 1.475
- C24-C7: 1.539
- C15:C11: 1.368
- C1-H25: 1.090
- C1-H26: 1.101
- C1-H27: 1.088
- C3-H28: 1.087
- C3-H29: 1.090
- C4-H30: 1.097
- C5-H31: 1.097
- C5-H32: 1.089
- N6-H33: 1.012
- N6-H34: 1.011
- C7-H35: 1.090
- C9-H36: 1.088
- C13-H37: 1.076
- N14-H38: 1.004
- N18-H39: 1.004
- N18-H40: 1.004
- N21-H41: 1.010
- N21-H42: 1.002
- C23-H43: 1.088
- C23-H44: 1.091
- C24-H45: 1.091

angle: value (degrees)
- C1-N2-C3: 112.0
- C1-N2-C24: 111.5
- C3-N2-C24: 107.5
- N2-C3-C4: 106.2
- C3-C4-C5: 114.6
- C3-C4-C7: 102.5
- C5-C4-C7: 114.5
- C4-C5-N6: 109.8
- C4-C7-O8: 112.7
- C4-C7-C24: 104.8
- O8-C7-C24: 106.3
- C7-O8-C9: 111.1
- O8-C9-O10: 107.0
- O8-C9-C23: 106.6